Computed bonds broken and formed (isolated molecules, 298.15 K, bond dissociation enthalpies in kJ/mol, ±2 kJ/mol):

CCCC(=O)OCBr + hydrogen fluoride (F) → CCCF + O=COCBr; broken C-C in CCCC(=O)OCBr 398.6, F-H in hydrogen fluoride (F) 570.3; formed C-F in CCCF 474.0, C-H in O=COCBr 409.7; ΔH 968.9 - 883.7 = 85.2 kJ/mol

O=CC1CCN(CO)C1 + hydrogen fluoride (F) → O=CF + OCN1CCCC1; broken C-C in O=CC1CCN(CO)C1 339.0, F-H in hydrogen fluoride (F) 570.3; formed C-F in O=CF 504.0, C-H in OCN1CCCC1 408.1; ΔH 909.3 - 912.1 = -2.8 kJ/mol